## Isomers, computed (isolated molecules, 298.15 K)

### C4H4BrFO2 (±0.18 kcal/mol)

{"isomer": "O=C1O[C@H](F)C[C@H]1Br", "delta_h_relative_to_the_lowest_isomer_listed_kcal_per_mol": 0.0}
{"isomer": "O=C1O[C@H](F)C[C@@H]1Br", "delta_h_relative_to_the_lowest_isomer_listed_kcal_per_mol": 0.6}

### C6H9BO5 (±0.5 kcal/mol)

{"isomer": "C=C[C@H](OC(=O)CC=O)B(O)O", "delta_h_relative_to_the_lowest_isomer_listed_kcal_per_mol": 1.4}
{"isomer": "OB(O)C(O)(O)Cc1ccco1", "delta_h_relative_to_the_lowest_isomer_listed_kcal_per_mol": 0.0}
{"isomer": "C=C[C@H](O/C=C/C(=O)O)B(O)O", "delta_h_relative_to_the_lowest_isomer_listed_kcal_per_mol": 6.4}

### C10H12N2O2S (±0.7 kcal/mol)

{"isomer": "CC(=O)NCSC(=O)Cc1ccncc1", "delta_h_relative_to_the_lowest_isomer_listed_kcal_per_mol": 9.4}
{"isomer": "C/N=C(/CSC)c1ccc([N+](=O)[O-])cc1", "delta_h_relative_to_the_lowest_isomer_listed_kcal_per_mol": 95.7}
{"isomer": "CS(=O)(=O)c1cccc2c1ccn2CN", "delta_h_relative_to_the_lowest_isomer_listed_kcal_per_mol": 26.2}
{"isomer": "Cc1ccc(NC(=S)NCC(=O)O)cc1", "delta_h_relative_to_the_lowest_isomer_listed_kcal_per_mol": 0.0}
{"isomer": "CO[C@]1(C#Cc2cnno2)CCCSC1", "delta_h_relative_to_the_lowest_isomer_listed_kcal_per_mol": 111.0}
{"isomer": "N#CCNS(=O)(=O)CCc1ccccc1", "delta_h_relative_to_the_lowest_isomer_listed_kcal_per_mol": 31.4}
{"isomer": "CSCC(=O)O/N=C/c1ccc(N)cc1", "delta_h_relative_to_the_lowest_isomer_listed_kcal_per_mol": 50.7}
{"isomer": "CCc1ccc2nc(S(C)(=O)=O)[nH]c2c1", "delta_h_relative_to_the_lowest_isomer_listed_kcal_per_mol": 21.0}